**Heats of reaction, calculated (gas phase, 298.15 K, ±0.8 kcal/mol)**

| reaction | ΔH (kcal/mol) |
| --- | --- |
| C=CC(=O)OCc1ccc([N+](=O)[O-])cc1 + [H][H] (hydrogen) -> CCC(=O)OCc1ccc([N+](=O)[O-])cc1 | -30.7 |
| C=CC(=O)OCc1ccc([N+](=O)[O-])cc1 + O[N+](=O)[O-] (nitric acid) -> C=CC(=O)OCc1ccc([N+](=O)[O-])c([N+](=O)[O-])c1 + O (water) | -19.1 |
| C=CC(=O)OCc1ccc([N+](=O)[O-])cc1 + O (water) -> O=C(CCO)OCc1ccc([N+](=O)[O-])cc1 | -10.4 |
| C=CC(=O)OCc1ccc([N+](=O)[O-])cc1 + BrBr (bromine) -> O=C(OCc1ccc([N+](=O)[O-])cc1)C(Br)CBr | -25.0 |
| C=CC(=O)OCc1ccc([N+](=O)[O-])cc1 + C (methane) -> C=CC (propene) + O=COCc1ccc([N+](=O)[O-])cc1 | 9.6 |
| C=CC(=O)OCc1ccc([N+](=O)[O-])cc1 + Br (hydrogen bromide) -> O=C(CCBr)OCc1ccc([N+](=O)[O-])cc1 | -16.2 |
| C=CC(=O)OCc1ccc([N+](=O)[O-])cc1 + O (water) -> CC(O)C(=O)OCc1ccc([N+](=O)[O-])cc1 | -11.7 |
| C=CC(=O)OCc1ccc([N+](=O)[O-])cc1 + Br (hydrogen bromide) -> CC(Br)C(=O)OCc1ccc([N+](=O)[O-])cc1 | -15.5 |